## Calculated enthalpies of homolysis of ON=C(CCl)CCCl (isolated molecules, 298.15 K, machine-learned potential, ±1.9 kJ/mol)

bond: radicals formed, enthalpy of homolysis (kJ/mol)
- C-C: ON=[C]CCl + [CH2]CCl, 416
- C-H: ON=C(CCl)C[CH]Cl + [H], 411
- C-C: ON=[C]CCCl + [CH2]Cl, 395
- C-H: ON=C([CH]CCl)CCl + [H], 371
- C-H: ON=C([CH]Cl)CCCl + [H], 364
- C-Cl: [CH2]CC(CCl)=NO + [Cl], 357
- O-H: [O]N=C(CCl)CCCl + [H], 357
- C-C: [CH2]C(CCl)=NO + [CH2]Cl, 322
- C-Cl: [CH2]C(CCCl)=NO + [Cl], 296
- N-O: [OH] + [N]=C(CCl)CCCl, 267